# Enthalpies of isomers, calculated (isolated molecules, 298.15 K)

## C13H19NSi (±0.03 eV)

isomer	relative enthalpy (eV)
C[Si](C)(C)C[C@H](C#N)Cc1ccccc1	0.000
C#CC[C@H](C)c1cccc([Si](C)(C)C)n1	1.575

## C12H15FN4O (±0.012 eV)

isomer	relative enthalpy (eV)
NCc1nc2cnoc2c2c1C[C@H](F)C[C@@H](N)C2	0.000
NCc1nc2cnoc2c2c1C[C@H](F)C[C@H](N)C2	0.018

## C8H14O (±0.008 eV)

isomer	relative enthalpy (eV)
OC[C@H]1C[C@@H]1C1CCC1	0.000
OC[C@H]1C[C@H]1C1CCC1	0.039